Conformers (computed, isolated molecules, atoms numbered as in the SMILES, hydrogens last, ±0.004 eV)

C[Si](C)(C)[C@H]1C[C@@H]1CCN1CC[C@@H]2CCCC[C@H]2CC1:

{"conformer": "1", "shape": "C1-Si2-C5-C6 -31°; C6-C7-C8-C9 -146°; C7-C8-C9-N10 -51°; C8-C9-N10-C11 166°; C12 on C13 equatorial; C19 on C18 equatorial", "energy_above_the_lowest_ev": 0.000}
{"conformer": "2", "shape": "C1-Si2-C5-C6 -157°; C6-C7-C8-C9 -145°; C7-C8-C9-N10 -49°; C8-C9-N10-C11 165°; C12 on C13 equatorial; C19 on C18 equatorial", "energy_above_the_lowest_ev": 0.002}
{"conformer": "3", "shape": "C1-Si2-C5-C6 -39°; C6-C7-C8-C9 85°; C7-C8-C9-N10 57°; C8-C9-N10-C11 -167°; C12 on C13 equatorial; C19 on C18 equatorial", "energy_above_the_lowest_ev": 0.060}
{"conformer": "4", "shape": "C1-Si2-C5-C6 -40°; C6-C7-C8-C9 -152°; C7-C8-C9-N10 178°; C8-C9-N10-C11 -69°; C12 on C13 equatorial; C19 on C18 equatorial", "energy_above_the_lowest_ev": 0.089}
{"conformer": "5", "shape": "C1-Si2-C5-C6 -44°; C6-C7-C8-C9 96°; C7-C8-C9-N10 -54°; C8-C9-N10-C11 165°; C12 on C13 equatorial; C19 on C18 equatorial", "energy_above_the_lowest_ev": 0.092}

C=CC/N=C\c1ccc(C#N)cc1:

{"conformer": "1", "shape": "C1-C2-C3-N4 7°; C2-C3-N4-C5 -105°; N4-C5-C6-C7 44°", "energy_above_the_lowest_ev": 0.000}
{"conformer": "2", "shape": "C1-C2-C3-N4 129°; C2-C3-N4-C5 -142°; N4-C5-C6-C7 -43°", "energy_above_the_lowest_ev": 0.040}
{"conformer": "3", "shape": "C1-C2-C3-N4 -1°; C2-C3-N4-C5 145°; N4-C5-C6-C7 -140°", "energy_above_the_lowest_ev": 0.050}
{"conformer": "4", "shape": "C1-C2-C3-N4 -128°; C2-C3-N4-C5 -146°; N4-C5-C6-C7 -41°", "energy_above_the_lowest_ev": 0.077}

CC(=O)NCNC(=O)NCBr:

{"conformer": "1", "shape": "C1-C2-N4-C5 174°; C2-N4-C5-N6 -64°; N4-C5-N6-C7 -67°; C5-N6-C7-O8 -14°; N6-C7-N9-C10 -163°", "energy_above_the_lowest_ev": 0.000}
{"conformer": "2", "shape": "C1-C2-N4-C5 175°; C2-N4-C5-N6 -64°; N4-C5-N6-C7 -70°; C5-N6-C7-O8 -12°; N6-C7-N9-C10 167°", "energy_above_the_lowest_ev": 0.003}
{"conformer": "3", "shape": "C1-C2-N4-C5 172°; C2-N4-C5-N6 -63°; N4-C5-N6-C7 -69°; C5-N6-C7-O8 -12°; N6-C7-N9-C10 166°", "energy_above_the_lowest_ev": 0.007}
{"conformer": "4", "shape": "C1-C2-N4-C5 173°; C2-N4-C5-N6 -69°; N4-C5-N6-C7 -68°; C5-N6-C7-O8 -7°; N6-C7-N9-C10 -3°", "energy_above_the_lowest_ev": 0.023}
{"conformer": "5", "shape": "C1-C2-N4-C5 170°; C2-N4-C5-N6 -69°; N4-C5-N6-C7 -67°; C5-N6-C7-O8 -8°; N6-C7-N9-C10 -4°", "energy_above_the_lowest_ev": 0.023}

COC(=O)[C@]1(Cl)N[C@]1(Br)N(C)N:

{"conformer": "1", "shape": "C1-O2-C3-O4 -2°; O2-C3-C5-Cl6 116°; N7-C8-N10-C11 77°; C8-N10-N12-H20 -48°", "energy_above_the_lowest_ev": 0.000}
{"conformer": "2", "shape": "C1-O2-C3-O4 -1°; O2-C3-C5-Cl6 -54°; N7-C8-N10-C11 -161°; C8-N10-N12-H20 -157°", "energy_above_the_lowest_ev": 0.017}
{"conformer": "3", "shape": "C1-O2-C3-O4 0°; O2-C3-C5-Cl6 -44°; N7-C8-N10-C11 75°; C8-N10-N12-H20 160°; hydrogen bond N7-H···O4 2.27 Å", "energy_above_the_lowest_ev": 0.048}
{"conformer": "4", "shape": "C1-O2-C3-O4 -3°; O2-C3-C5-Cl6 125°; N7-C8-N10-C11 -157°; C8-N10-N12-H20 46°", "energy_above_the_lowest_ev": 0.055}
{"conformer": "5", "shape": "C1-O2-C3-O4 0°; O2-C3-C5-Cl6 -55°; N7-C8-N10-C11 70°; C8-N10-N12-H20 -85°", "energy_above_the_lowest_ev": 0.149}

COC(=O)[C@]1(Cl)N[C@@]1(Br)N(C)N:

{"conformer": "1", "shape": "C1-O2-C3-O4 0°; O2-C3-C5-Cl6 -52°; N7-C8-N10-C11 155°; C8-N10-N12-H20 68°", "energy_above_the_lowest_ev": 0.000}
{"conformer": "2", "shape": "C1-O2-C3-O4 -5°; O2-C3-C5-Cl6 131°; N7-C8-N10-C11 -75°; C8-N10-N12-H20 46°", "energy_above_the_lowest_ev": 0.061}
{"conformer": "3", "shape": "C1-O2-C3-O4 -5°; O2-C3-C5-Cl6 131°; N7-C8-N10-C11 156°; C8-N10-N12-H20 -48°", "energy_above_the_lowest_ev": 0.061}
{"conformer": "4", "shape": "C1-O2-C3-O4 0°; O2-C3-C5-Cl6 -53°; N7-C8-N10-C11 152°; C8-N10-N12-H20 150°", "energy_above_the_lowest_ev": 0.091}
{"conformer": "5", "shape": "C1-O2-C3-O4 -5°; O2-C3-C5-Cl6 133°; N7-C8-N10-C11 -73°; C8-N10-N12-H20 -151°", "energy_above_the_lowest_ev": 0.141}

C1=C([C@H]2CO2)CCC1:

{"conformer": "1", "shape": "C1-C2-C3-C4 -70°", "energy_above_the_lowest_ev": 0.000}
{"conformer": "2", "shape": "C1-C2-C3-C4 33°", "energy_above_the_lowest_ev": 0.043}